# Conformers of CO/C=C/c1cccc(-c2ccc(N)cc2)c1 (calculated, gas phase, atoms numbered as in the SMILES, hydrogens last, ±0.004 eV)

conformer,shape,relative energy (eV)
1,C1-O2-C3-C4 2°; C3-C4-C5-C6 -155°; C8-C9-C10-C11 -36°; C12-C13-N14-H28 28°,0.000
2,C1-O2-C3-C4 1°; C3-C4-C5-C6 25°; C8-C9-C10-C11 37°; C12-C13-N14-H28 -28°,0.001
3,C1-O2-C3-C4 -2°; C3-C4-C5-C6 154°; C8-C9-C10-C11 142°; C12-C13-N14-H28 28°,0.001
4,C1-O2-C3-C4 162°; C3-C4-C5-C6 157°; C8-C9-C10-C11 36°; C12-C13-N14-H28 -157°,0.086